Calculated reaction enthalpies from bond strengths (isolated molecules, 298.15 K, bond dissociation enthalpies in kJ/mol, ±2 kJ/mol)

CC(N)CCN + BrBr (bromine) -> NBr + CC(Br)CCN: ΔH 33 kJ/mol
  broken: N-C in CC(N)CCN 360, Br-Br in BrBr (bromine) 192
  formed: N-Br in NBr 218, C-Br in CC(Br)CCN 301

CC(N)CN(C)C + OO (hydrogen peroxide) -> NO (hydroxylamine) + CC(O)CN(C)C: ΔH -101 kJ/mol
  broken: N-C in CC(N)CN(C)C 364, O-O in OO (hydrogen peroxide) 210
  formed: N-O in NO (hydroxylamine) 266, C-O in CC(O)CN(C)C 409